## Computed geometry (gas phase, Å, at the energy minimum)

### C=C(C)CC(=N)OCC(N)=O, C7H12N2O2

Rotational constants (GHz): 2.633, 0.517, 0.488

23
C=C(C)CC(=N)OCC(N)=O
C -0.13 -0.45 0.53
N -2.63 1.47 -0.02
O -3.31 2.11 2.05
C 1.38 -0.54 0.55
N -0.91 -0.86 -0.38
C 2.46 -1.77 -1.30
O -0.58 0.14 1.65
H -2.09 0.17 2.98
C -2.71 1.34 1.32
H 2.46 -2.67 -0.71
C 1.98 -0.62 -0.82
H 2.40 0.51 -2.61
H -3.14 2.22 -0.45
H -2.23 0.72 -0.57
C -1.99 0.13 1.90
H -2.42 -0.79 1.50
H 0.97 1.05 -1.71
C 1.98 0.66 -1.61
H 2.58 1.42 -1.10
H 2.89 -1.82 -2.30
H 1.75 0.33 1.09
H -0.37 -1.30 -1.13
H 1.64 -1.42 1.14

### CC(C)c1ccc2c(NN)noc2n1, C9H12N4O

Rotational constants (GHz): 2.017, 0.360, 0.327

26
CC(C)c1ccc2c(NN)noc2n1
N 0.29 3.06 -1.02
H -0.12 -2.54 3.73
H 1.24 -1.92 2.78
N 1.21 3.70 -3.51
N -0.46 0.27 0.94
C -0.64 -2.02 1.69
C 0.53 0.82 -1.21
C 0.73 2.11 -1.80
H 1.25 -0.83 -2.43
H -2.73 -2.08 1.09
H 0.54 -2.50 -0.71
C 0.77 -0.52 -1.51
H 0.33 4.09 -3.19
O -0.22 2.45 0.15
C 0.38 -1.44 -0.55
C -0.07 1.12 0.01
C -0.23 -1.02 0.65
C -2.14 -1.91 1.99
H -2.43 -2.63 2.74
C 0.17 -1.81 2.97
H 1.94 4.25 -3.08
H -0.44 -3.02 1.30
N 1.33 2.39 -3.00
H -0.00 -0.81 3.36
H 1.16 1.70 -3.72
H -2.37 -0.91 2.35